# Calculated reaction enthalpies from bond strengths (gas phase, 298.15 K, bond dissociation enthalpies in kcal/mol, machine-learned potential, ±0.5 kcal/mol)

NC(=O)C1CCCCS1 + F → NF + O=CC1CCCCS1; broken N-C in NC(=O)C1CCCCS1 100.3, F-H in F 136.3; formed N-F in NF 69.7, C-H in O=CC1CCCCS1 90.1; ΔH 236.6 - 159.8 = 76.8 kcal/mol